Geometry and vibrations (calculated, gas phase, Å, at the energy minimum)

CNc1ccc([C@H](C)[C@]2(N)CSC[C@H](S(N)(=O)=O)C2)cc1, C14H23N3O2S2:

Harmonic vibrations (cm^-1): 23, 30, 51, 72, 84, 106, 118, 139, 170, 181, 184, 202, 217, 222, 231, 245, 258, 274, 279, 313, 317, 342, 360, 374, 395, 407, 423, 437, 443, 452, 492, 503, 533, 546, 558, 592, 613, 642, 656, 732, 742, 760, 785, 795, 827, 829, 834, 840, 846, 861, 888, 908, 933, 952, 973, 976, 1016, 1030, 1035, 1057, 1085, 1087, 1108, 1115, 1120, 1139, 1146, 1155, 1168, 1181, 1182, 1208, 1233, 1237, 1252, 1264, 1289, 1292, 1305, 1321, 1329, 1347, 1350, 1370, 1379, 1398, 1403, 1408, 1439, 1460, 1469, 1474, 1496, 1497, 1504, 1513, 1518, 1535, 1564, 1592, 1627, 1645, 1668, 2994, 3005, 3037, 3046, 3049, 3058, 3063, 3080, 3093, 3115, 3128, 3130, 3137, 3140, 3163, 3165, 3188, 3204, 3484, 3536, 3574, 3624, 3650
Zero-point energy: 973 kJ/mol
Entropy at 298.15 K (vibrations below 60 cm^-1 counted as 60): 630.6 J/(mol K)
Rotational constants (GHz): 0.328, 0.183, 0.141

44
C14H23N3O2S2
C 3.365 -2.908 2.987
N 2.788 -3.288 1.717
C 1.650 -2.643 1.254
C 0.827 -1.890 2.094
C -0.333 -1.303 1.596
C -0.715 -1.425 0.263
C -1.968 -0.742 -0.242
C -2.854 -1.696 -1.041
C -1.708 0.602 -0.992
N -3.012 1.238 -1.168
C -1.113 0.357 -2.378
S -0.818 1.878 -3.312
C 0.269 2.687 -2.120
C -0.416 2.806 -0.767
S 0.572 3.780 0.354
N 1.946 2.888 0.528
O -0.107 3.810 1.612
O 0.943 4.985 -0.320
C -0.735 1.450 -0.150
C 0.113 -2.192 -0.566
C 1.269 -2.784 -0.087
H 2.714 -3.214 3.805
H 4.312 -3.427 3.107
H 3.539 -1.830 3.073
H 3.461 -3.480 0.996
H 1.077 -1.765 3.137
H -0.954 -0.726 2.271
H -2.534 -0.442 0.647
H -3.729 -1.173 -1.419
H -3.177 -2.517 -0.402
H -2.322 -2.133 -1.886
H -3.356 1.595 -0.286
H -2.939 2.017 -1.811
H -0.172 -0.186 -2.293
H -1.804 -0.224 -2.987
H 0.502 3.669 -2.526
H 1.193 2.116 -2.023
H -1.319 3.415 -0.863
H 2.758 3.435 0.279
H 2.015 2.487 1.452
H 0.202 0.903 -0.020
H -1.169 1.596 0.841
H -0.148 -2.343 -1.604
H 1.884 -3.379 -0.752

CNc1ccc([C@H](C)[C@@]2(N)CSC[C@@H](S(N)(=O)=O)C2)cc1, C14H23N3O2S2:

Harmonic vibrations (cm^-1): 24, 37, 48, 60, 87, 99, 117, 142, 154, 173, 194, 201, 219, 224, 235, 252, 267, 275, 288, 293, 330, 341, 357, 369, 392, 407, 419, 424, 454, 465, 495, 511, 521, 559, 566, 594, 624, 641, 662, 732, 742, 760, 783, 799, 830, 833, 841, 844, 859, 862, 889, 912, 913, 956, 977, 989, 1002, 1029, 1043, 1050, 1083, 1085, 1091, 1113, 1126, 1133, 1153, 1155, 1179, 1183, 1185, 1206, 1223, 1231, 1252, 1265, 1292, 1297, 1303, 1319, 1339, 1347, 1350, 1371, 1380, 1392, 1404, 1406, 1440, 1456, 1469, 1474, 1496, 1497, 1505, 1512, 1518, 1534, 1563, 1591, 1627, 1644, 1667, 3000, 3020, 3035, 3044, 3047, 3053, 3073, 3084, 3098, 3118, 3128, 3129, 3133, 3138, 3158, 3175, 3185, 3207, 3482, 3537, 3570, 3615, 3652
Zero-point energy: 973 kJ/mol
Entropy at 298.15 K (vibrations below 60 cm^-1 counted as 60): 632.4 J/(mol K)
Rotational constants (GHz): 0.373, 0.164, 0.127

44
C14H23N3O2S2
C -1.641 -3.027 4.556
N -1.387 -1.643 4.220
C -1.441 -1.237 2.891
C -1.519 0.129 2.588
C -1.526 0.561 1.273
C -1.452 -0.337 0.203
C -1.436 0.167 -1.224
C -2.411 -0.615 -2.104
C 0.009 0.195 -1.810
N 0.529 -1.167 -1.877
C -0.054 0.749 -3.236
S 1.561 0.918 -4.028
C 2.328 1.994 -2.801
C 2.281 1.336 -1.429
S 3.201 2.352 -0.287
N 3.246 1.425 1.071
O 4.540 2.452 -0.778
O 2.427 3.521 -0.002
C 0.859 1.130 -0.926
C -1.394 -1.694 0.513
C -1.389 -2.145 1.831
H -0.836 -3.658 4.185
H -2.586 -3.401 4.150
H -1.662 -3.122 5.639
H -1.810 -0.984 4.850
H -1.575 0.849 3.395
H -1.590 1.623 1.070
H -1.766 1.210 -1.192
H -3.362 -0.732 -1.588
H -2.015 -1.603 -2.334
H -2.604 -0.100 -3.043
H 1.358 -1.187 -2.460
H 0.792 -1.491 -0.954
H -0.554 1.720 -3.236
H -0.611 0.070 -3.877
H 3.355 2.156 -3.123
H 1.813 2.956 -2.779
H 2.833 0.394 -1.456
H 2.731 1.846 1.830
H 4.198 1.197 1.320
H 0.375 2.108 -0.859
H 0.890 0.712 0.081
H -1.357 -2.423 -0.286
H -1.350 -3.207 2.024

CNc1ccc([C@H](C)c2ccccc2N(C)C)cc1, C17H22N2:

Harmonic vibrations (cm^-1): 21, 27, 43, 73, 95, 116, 136, 143, 167, 181, 232, 238, 267, 281, 292, 297, 301, 341, 343, 374, 395, 417, 441, 477, 514, 522, 548, 558, 577, 599, 624, 648, 713, 754, 758, 766, 787, 812, 826, 839, 847, 884, 947, 962, 969, 972, 996, 1000, 1030, 1062, 1072, 1073, 1081, 1093, 1113, 1120, 1139, 1154, 1176, 1178, 1178, 1189, 1206, 1210, 1224, 1231, 1288, 1296, 1309, 1328, 1338, 1352, 1358, 1361, 1399, 1435, 1442, 1467, 1468, 1484, 1489, 1496, 1499, 1502, 1506, 1510, 1511, 1528, 1532, 1533, 1564, 1624, 1631, 1645, 1670, 2958, 2961, 2996, 3033, 3073, 3074, 3075, 3083, 3111, 3124, 3126, 3129, 3136, 3157, 3175, 3175, 3183, 3190, 3196, 3205, 3208, 3613
Zero-point energy: 934 kJ/mol
Entropy at 298.15 K (vibrations below 60 cm^-1 counted as 60): 573.5 J/(mol K)
Rotational constants (GHz): 0.805, 0.188, 0.176

41
C17H22N2
C -2.304 -5.377 1.596
N -1.009 -4.747 1.720
C -0.878 -3.395 1.414
C 0.402 -2.853 1.222
C 0.565 -1.507 0.958
C -0.528 -0.635 0.880
C -0.284 0.826 0.573
C -1.494 1.724 0.832
C 0.184 1.040 -0.858
C -0.282 0.221 -1.885
C 0.035 0.472 -3.216
C 0.838 1.557 -3.537
C 1.328 2.374 -2.524
C 1.010 2.128 -1.188
N 1.503 2.958 -0.134
C 1.696 4.351 -0.491
C 2.719 2.414 0.458
C -1.790 -1.178 1.074
C -1.973 -2.538 1.332
H -2.772 -5.206 0.620
H -2.979 -5.005 2.366
H -2.188 -6.447 1.746
H -0.251 -5.303 1.363
H 1.268 -3.501 1.291
H 1.563 -1.117 0.801
H 0.508 1.168 1.239
H -1.211 2.762 0.665
H -1.847 1.619 1.858
H -2.313 1.482 0.154
H -0.913 -0.621 -1.634
H -0.349 -0.174 -3.993
H 1.092 1.765 -4.567
H 1.962 3.212 -2.778
H 0.803 4.731 -0.984
H 2.559 4.520 -1.150
H 1.861 4.923 0.422
H 3.566 2.454 -0.241
H 2.977 2.989 1.348
H 2.566 1.377 0.747
H -2.665 -0.545 1.023
H -2.975 -2.917 1.475

CNc1ccc(/C(Cl)=C/n2cnnn2)cc1/C=N/O, C11H11ClN6O:

Harmonic vibrations (cm^-1): 12, 26, 49, 60, 88, 110, 127, 145, 178, 184, 199, 213, 229, 256, 296, 339, 348, 367, 386, 395, 407, 482, 521, 531, 556, 600, 614, 666, 666, 711, 723, 752, 788, 803, 828, 850, 866, 905, 917, 965, 971, 977, 993, 1010, 1037, 1096, 1109, 1148, 1153, 1159, 1204, 1210, 1222, 1280, 1291, 1311, 1317, 1329, 1358, 1372, 1427, 1464, 1467, 1480, 1497, 1498, 1507, 1532, 1579, 1634, 1655, 1674, 1705, 3017, 3071, 3120, 3146, 3185, 3186, 3216, 3233, 3331, 3557, 3844
Zero-point energy: 585 kJ/mol
Entropy at 298.15 K (vibrations below 60 cm^-1 counted as 60): 566.2 J/(mol K)
Rotational constants (GHz): 0.791, 0.139, 0.122

30
C11H11ClN6O
C -0.416 4.292 0.671
N -1.197 3.171 0.214
C -0.686 1.927 0.061
C 0.667 1.655 0.337
C 1.189 0.386 0.185
C 0.391 -0.683 -0.239
C 0.942 -2.040 -0.342
Cl 0.261 -3.051 -1.572
C 1.908 -2.482 0.473
N 2.574 -3.715 0.463
C 2.587 -4.803 -0.335
N 3.437 -5.677 0.144
N 3.958 -5.109 1.265
N 3.459 -3.946 1.469
C -0.942 -0.417 -0.534
C -1.499 0.854 -0.395
C -2.906 0.987 -0.732
N -3.552 2.092 -0.652
O -4.883 1.902 -1.042
H 0.400 4.527 -0.016
H 0.009 4.108 1.660
H -1.067 5.159 0.737
H -2.169 3.296 -0.020
H 1.317 2.456 0.655
H 2.242 0.228 0.376
H 2.257 -1.854 1.277
H 1.993 -4.918 -1.219
H -1.581 -1.219 -0.879
H -3.430 0.096 -1.070
H -5.264 2.777 -0.941

CNc1ccc(C(F)(F)F)c(C)c1, C9H10F3N:

Harmonic vibrations (cm^-1): 24, 72, 106, 128, 162, 199, 222, 235, 255, 308, 321, 374, 421, 443, 451, 514, 559, 560, 599, 624, 640, 746, 753, 765, 829, 868, 946, 969, 1026, 1058, 1066, 1100, 1146, 1156, 1156, 1188, 1198, 1218, 1292, 1332, 1351, 1369, 1423, 1429, 1471, 1495, 1498, 1506, 1526, 1539, 1566, 1632, 1671, 3006, 3055, 3085, 3129, 3138, 3141, 3161, 3208, 3222, 3632
Zero-point energy: 468 kJ/mol
Entropy at 298.15 K (vibrations below 60 cm^-1 counted as 60): 457.1 J/(mol K)
Rotational constants (GHz): 1.741, 0.452, 0.385

23
C9H10F3N
C 2.460 0.883 2.619
N 1.304 0.066 2.327
C 0.677 0.144 1.100
C 0.891 1.209 0.224
C 0.192 1.262 -0.975
C -0.712 0.271 -1.329
C -1.429 0.365 -2.638
F -2.766 0.348 -2.494
F -1.130 1.486 -3.303
F -1.130 -0.658 -3.460
C -0.933 -0.818 -0.465
C -1.896 -1.926 -0.794
C -0.236 -0.856 0.729
H 3.258 0.769 1.878
H 2.180 1.935 2.662
H 2.845 0.602 3.595
H 1.318 -0.855 2.726
H 1.589 1.995 0.468
H 0.359 2.091 -1.646
H -1.671 -2.372 -1.760
H -1.845 -2.704 -0.035
H -2.919 -1.554 -0.837
H -0.404 -1.685 1.407

CNc1ccc(C(F)F)nc1/C=C\c1cnsc1, C12H11F2N3S:

Harmonic vibrations (cm^-1): 12, 21, 27, 56, 70, 106, 135, 145, 168, 198, 226, 235, 282, 291, 335, 421, 429, 457, 472, 505, 522, 530, 552, 603, 609, 634, 671, 698, 750, 768, 772, 802, 811, 820, 848, 858, 892, 910, 944, 970, 986, 997, 1078, 1080, 1120, 1135, 1149, 1156, 1184, 1196, 1234, 1252, 1286, 1312, 1335, 1343, 1376, 1386, 1405, 1412, 1456, 1469, 1491, 1498, 1526, 1558, 1564, 1628, 1634, 1678, 3006, 3082, 3131, 3144, 3158, 3178, 3191, 3202, 3216, 3239, 3638
Zero-point energy: 566 kJ/mol
Entropy at 298.15 K (vibrations below 60 cm^-1 counted as 60): 546.1 J/(mol K)
Rotational constants (GHz): 0.668, 0.218, 0.205

29
C12H11F2N3S
C 1.423 2.354 -1.101
N 0.777 1.084 -1.350
C -0.358 0.730 -0.666
C -1.160 1.683 -0.028
C -2.330 1.286 0.597
C -2.679 -0.056 0.562
C -3.916 -0.564 1.234
F -4.956 0.291 1.040
F -3.730 -0.633 2.583
N -1.927 -0.985 -0.029
C -0.783 -0.619 -0.606
C 0.006 -1.717 -1.209
C 1.259 -2.059 -0.873
C 2.075 -1.436 0.173
C 3.495 -1.346 0.116
N 4.100 -0.744 1.120
S 2.966 -0.271 2.212
C 1.636 -0.859 1.345
H 2.372 2.367 -1.628
H 1.611 2.523 -0.036
H 0.819 3.177 -1.481
H 1.392 0.318 -1.560
H -0.873 2.724 -0.029
H -2.968 2.002 1.093
H -4.194 -1.552 0.876
H -0.506 -2.307 -1.959
H 1.726 -2.875 -1.411
H 4.097 -1.733 -0.695
H 0.625 -0.785 1.712